**Computed electron affinities of radicals (gas phase, 298.15 K, from a machine-learned potential, ±1.9 kJ/mol)**

radical	anion	electron affinity (kJ/mol)
O=C(O)[C]1CCCO1	O=C(O)[C-]1CCCO1	107.9